Calculated enthalpies of homolysis (isolated molecules, 298.15 K, from a machine-learned potential, ±3 kJ/mol)

CC(C)(C)c1ccc2ccc(O)nc2c1:

bond: radicals formed; enthalpy of homolysis (kJ/mol)
C-C: methyl radical, [CH3] + C[C](C)c1ccc2ccc(O)nc2c1; 335
C-C: tert-butyl radical, C[C](C)C + Oc1ccc2cc[c]cc2n1; 411
C-O: CC(C)(C)c1ccc2cc[c]nc2c1 + hydroxyl radical, [OH]; 477
C-H: [CH2]C(C)(C)c1ccc2ccc(O)nc2c1 + hydrogen atom, [H]; 425
C-H: CC(C)(C)c1[c]cc2ccc(O)nc2c1 + hydrogen atom, [H]; 468
C-H: CC(C)(C)c1c[c]c2ccc(O)nc2c1 + hydrogen atom, [H]; 468
C-H: CC(C)(C)c1ccc2[c]cc(O)nc2c1 + hydrogen atom, [H]; 472
C-H: CC(C)(C)c1ccc2c[c]c(O)nc2c1 + hydrogen atom, [H]; 480
O-H: CC(C)(C)c1ccc2ccc([O])nc2c1 + hydrogen atom, [H]; 402
C-H: CC(C)(C)c1[c]c2nc(O)ccc2cc1 + hydrogen atom, [H]; 475

CC(C)(C)c1ccc2ccc(S(C)(=O)=O)cc2n1:

C-C: methyl radical, [CH3] + C[C](C)c1ccc2ccc(S(C)(=O)=O)cc2n1; 314
C-C: tert-butyl radical, C[C](C)C + CS(=O)(=O)c1ccc2cc[c]nc2c1; 400
C-S: CC(C)(C)c1ccc2cc[c]cc2n1 + C[S](=O)=O; 346
C-S: CC(C)(C)c1ccc2ccc([S](=O)=O)cc2n1 + methyl radical, [CH3]; 300
C-H: [CH2]C(C)(C)c1ccc2ccc(S(C)(=O)=O)cc2n1 + hydrogen atom, [H]; 426
C-H: CC(C)(C)c1[c]cc2ccc(S(C)(=O)=O)cc2n1 + hydrogen atom, [H]; 468
C-H: CC(C)(C)c1c[c]c2ccc(S(C)(=O)=O)cc2n1 + hydrogen atom, [H]; 470
C-H: CC(C)(C)c1ccc2[c]cc(S(C)(=O)=O)cc2n1 + hydrogen atom, [H]; 473
C-H: CC(C)(C)c1ccc2c[c]c(S(C)(=O)=O)cc2n1 + hydrogen atom, [H]; 480
C-H: [CH2]S(=O)(=O)c1ccc2ccc(C(C)(C)C)nc2c1 + hydrogen atom, [H]; 436
C-H: CC(C)(C)c1ccc2ccc(S(C)(=O)=O)[c]c2n1 + hydrogen atom, [H]; 487

CC(C)(C)c1ccc2ccc(S(C)(=O)=O)nc2c1:

C-C: methyl radical, [CH3] + C[C](C)c1ccc2ccc(S(C)(=O)=O)nc2c1; 315
C-C: tert-butyl radical, C[C](C)C + CS(=O)(=O)c1ccc2cc[c]cc2n1; 418
C-S: CC(C)(C)c1ccc2cc[c]nc2c1 + C[S](=O)=O; 317
C-S: CC(C)(C)c1ccc2ccc([S](=O)=O)nc2c1 + methyl radical, [CH3]; 304
C-H: [CH2]C(C)(C)c1ccc2ccc(S(C)(=O)=O)nc2c1 + hydrogen atom, [H]; 429
C-H: CC(C)(C)c1[c]cc2ccc(S(C)(=O)=O)nc2c1 + hydrogen atom, [H]; 467
C-H: CC(C)(C)c1c[c]c2ccc(S(C)(=O)=O)nc2c1 + hydrogen atom, [H]; 473
C-H: CC(C)(C)c1ccc2[c]cc(S(C)(=O)=O)nc2c1 + hydrogen atom, [H]; 472
C-H: CC(C)(C)c1ccc2c[c]c(S(C)(=O)=O)nc2c1 + hydrogen atom, [H]; 485
C-H: [CH2]S(=O)(=O)c1ccc2ccc(C(C)(C)C)cc2n1 + hydrogen atom, [H]; 438
C-H: CC(C)(C)c1[c]c2nc(S(C)(=O)=O)ccc2cc1 + hydrogen atom, [H]; 476

CC(C)(C)c1ccc2ccc(S)cc2n1:

C-C: methyl radical, [CH3] + C[C](C)c1ccc2ccc(S)cc2n1; 315
C-C: tert-butyl radical, C[C](C)C + Sc1ccc2cc[c]nc2c1; 397
C-S: CC(C)(C)c1ccc2cc[c]cc2n1 + sulfanyl radical, [SH]; 368
C-H: [CH2]C(C)(C)c1ccc2ccc(S)cc2n1 + hydrogen atom, [H]; 427
C-H: CC(C)(C)c1[c]cc2ccc(S)cc2n1 + hydrogen atom, [H]; 468
C-H: CC(C)(C)c1c[c]c2ccc(S)cc2n1 + hydrogen atom, [H]; 469
C-H: CC(C)(C)c1ccc2[c]cc(S)cc2n1 + hydrogen atom, [H]; 472
C-H: CC(C)(C)c1ccc2c[c]c(S)cc2n1 + hydrogen atom, [H]; 474
S-H: CC(C)(C)c1ccc2ccc([S])cc2n1 + hydrogen atom, [H]; 337
C-H: CC(C)(C)c1ccc2ccc(S)[c]c2n1 + hydrogen atom, [H]; 481

CC(C)(C)c1ccc2ccc([N+](=O)[O-])cc2n1:

C-C: methyl radical, [CH3] + C[C](C)c1ccc2ccc([N+](=O)[O-])cc2n1; 314
C-C: tert-butyl radical, C[C](C)C + O=[N+]([O-])c1ccc2cc[c]nc2c1; 401
C-H: [CH2]C(C)(C)c1ccc2ccc([N+](=O)[O-])cc2n1 + hydrogen atom, [H]; 427
C-H: CC(C)(C)c1[c]cc2ccc([N+](=O)[O-])cc2n1 + hydrogen atom, [H]; 468
C-H: CC(C)(C)c1c[c]c2ccc([N+](=O)[O-])cc2n1 + hydrogen atom, [H]; 471
C-H: CC(C)(C)c1ccc2[c]cc([N+](=O)[O-])cc2n1 + hydrogen atom, [H]; 475
C-H: CC(C)(C)c1ccc2c[c]c([N+](=O)[O-])cc2n1 + hydrogen atom, [H]; 485
C-H: CC(C)(C)c1ccc2ccc([N+](=O)[O-])[c]c2n1 + hydrogen atom, [H]; 492
C-N: CC(C)(C)c1ccc2cc[c]cc2n1 + O=[N+][O-]; 306

CC(C)(C)c1ccc2ccc([N+](=O)[O-])nc2c1:

C-C: methyl radical, [CH3] + C[C](C)c1ccc2ccc([N+](=O)[O-])nc2c1; 315
C-C: tert-butyl radical, C[C](C)C + O=[N+]([O-])c1ccc2cc[c]cc2n1; 418
C-H: [CH2]C(C)(C)c1ccc2ccc([N+](=O)[O-])nc2c1 + hydrogen atom, [H]; 428
C-H: CC(C)(C)c1[c]cc2ccc([N+](=O)[O-])nc2c1 + hydrogen atom, [H]; 468
C-H: CC(C)(C)c1c[c]c2ccc([N+](=O)[O-])nc2c1 + hydrogen atom, [H]; 473
C-H: CC(C)(C)c1ccc2[c]cc([N+](=O)[O-])nc2c1 + hydrogen atom, [H]; 474
C-H: CC(C)(C)c1ccc2c[c]c([N+](=O)[O-])nc2c1 + hydrogen atom, [H]; 483
C-H: CC(C)(C)c1[c]c2nc([N+](=O)[O-])ccc2cc1 + hydrogen atom, [H]; 478
C-N: CC(C)(C)c1ccc2cc[c]nc2c1 + O=[N+][O-]; 276

CC(C)(C)c1ccc2ccccc2n1:

C-C: methyl radical, [CH3] + C[C](C)c1ccc2ccccc2n1; 315
C-C: tert-butyl radical, C[C](C)C + [c]1ccc2ccccc2n1; 397
C-H: [CH2]C(C)(C)c1ccc2ccccc2n1 + hydrogen atom, [H]; 429
C-H: CC(C)(C)c1[c]cc2ccccc2n1 + hydrogen atom, [H]; 467
C-H: CC(C)(C)c1c[c]c2ccccc2n1 + hydrogen atom, [H]; 469
C-H: CC(C)(C)c1ccc2[c]cccc2n1 + hydrogen atom, [H]; 472
C-H: CC(C)(C)c1ccc2c[c]ccc2n1 + hydrogen atom, [H]; 473
C-H: CC(C)(C)c1ccc2cc[c]cc2n1 + hydrogen atom, [H]; 471
C-H: CC(C)(C)c1ccc2ccc[c]c2n1 + hydrogen atom, [H]; 480

CC(C)(C)c1ccc2cccnc2c1:

C-C: methyl radical, [CH3] + C[C](C)c1ccc2cccnc2c1; 316
C-C: tert-butyl radical, C[C](C)C + [c]1ccc2cccnc2c1; 415
C-H: [CH2]C(C)(C)c1ccc2cccnc2c1 + hydrogen atom, [H]; 427
C-H: CC(C)(C)c1[c]cc2cccnc2c1 + hydrogen atom, [H]; 467
C-H: CC(C)(C)c1c[c]c2cccnc2c1 + hydrogen atom, [H]; 471
C-H: CC(C)(C)c1ccc2[c]ccnc2c1 + hydrogen atom, [H]; 470
C-H: CC(C)(C)c1ccc2c[c]cnc2c1 + hydrogen atom, [H]; 474
C-H: CC(C)(C)c1ccc2cc[c]nc2c1 + hydrogen atom, [H]; 444
C-H: CC(C)(C)c1[c]c2ncccc2cc1 + hydrogen atom, [H]; 476